Tautomeric equilibria, calculated (gas phase, 298.15 K, from a machine-learned potential, ±0.5 kcal/mol)

| tautomer A | tautomer B | ΔH (A to B) (kcal/mol) | ΔG (A to B) (kcal/mol) | B at equilibrium (%) |
| --- | --- | --- | --- | --- |
| CC#CCN(C=O)C=C(N)O | CC#CCN(C=O)CC(N)=O | -20.4 | -20.3 | >99 |
| CC#CCN(C=O)CC(=N)O | CC#CCN(C=O)CC(N)=O | -12.1 | -11.9 | >99 |
| CC(O)=CCN(C=O)CBr | CC(=O)CCN(C=O)CBr | -7.5 | -8.3 | >99 |
| C=C(O)CCN(C=O)CBr | CC(=O)CCN(C=O)CBr | -11.6 | -11.6 | >99 |
| C=C(O)CCN(C=O)CF | CC(=O)CCN(C=O)CF | -12.5 | -13.0 | >99 |
| CC(O)=CCN(C=O)CF | CC(=O)CCN(C=O)CF | -7.9 | -9.0 | >99 |
| C=C(O)CCN(C=O)CO | CC(=O)CCN(C=O)CO | -13.2 | -14.6 | >99 |
| CC(O)=CCN(C=O)CO | CC(=O)CCN(C=O)CO | -9.1 | -9.8 | >99 |